**Geometry and vibrations, computed (isolated molecules, Å, at the energy minimum)**

COC/N=C\c1ccco1, C7H9NO2:

19
C7H9NO2
H 4.217 -1.722 -0.409
C -1.265 0.698 -0.292
H -4.345 1.483 -0.121
N 1.040 0.281 -1.059
H 2.602 -2.442 -0.223
H 0.872 -1.054 0.533
H 2.932 -1.340 -1.580
H -0.441 0.983 -2.240
H 1.290 0.624 0.992
C 1.452 -0.161 0.250
H -3.336 0.582 2.254
C -3.363 1.145 0.153
O -2.437 1.157 -0.831
C 3.153 -1.548 -0.534
C -1.461 0.399 1.030
C -2.826 0.693 1.314
C -0.167 0.651 -1.242
H -0.732 0.018 1.719
O 2.817 -0.447 0.286

Vibrational wavenumbers, cm⁻¹: 34, 88, 136, 154, 192, 211, 276, 356, 477, 496, 608, 636, 667, 765, 779, 828, 890, 901, 927, 951, 987, 1007, 1050, 1093, 1120, 1176, 1180, 1188, 1226, 1234, 1275, 1327, 1397, 1405, 1441, 1471, 1489, 1496, 1520, 1523, 1609, 1681, 2940, 3002, 3059, 3086, 3129, 3150, 3266, 3289, 3295
Zero-point energy: 4.183 eV
Entropy at 298.15 K (vibrations below 60 cm^-1 counted as 60): 399.9 J/(mol K)
Rotational constants (GHz): 4.347, 0.620, 0.561

CC(C)(C)[C@@H]1C[C@H](S(N)(=O)=O)C[C@@H]2CCC[C@]2(F)[C@H](B(O)O)C1, C15H29BFNO4S:

52
C15H29BFNO4S
H -1.509 -0.435 -1.692
H -2.073 4.401 -1.488
C 3.053 0.768 -0.100
C 1.027 0.078 1.346
O 1.531 -1.943 2.796
H -3.456 -2.324 0.613
H 2.789 3.565 -0.282
H 2.787 0.917 3.154
C 1.817 1.215 0.696
H 0.868 -0.737 -0.679
H 0.985 -1.929 0.568
C -1.019 -3.549 1.115
C 1.085 2.247 -0.181
O -3.776 2.029 -0.207
H 1.914 3.461 -1.810
H 4.165 2.001 -1.542
S -2.634 2.304 -1.023
H -2.775 -0.249 -0.492
H 0.048 -3.532 1.326
H -0.192 2.505 -1.848
O 2.664 -0.004 3.402
H -1.540 -3.249 2.025
C -1.006 -1.171 0.288
H -1.389 -0.985 1.300
N -2.113 3.829 -0.657
C -2.921 -2.753 -0.237
H 0.599 2.965 0.482
C 0.022 1.708 -1.135
H 2.750 1.205 -2.205
H 3.921 0.864 0.551
F 2.314 2.037 1.768
H 0.396 0.882 -1.737
C -1.701 -0.175 -0.648
C -1.286 1.285 -0.443
H -0.963 -2.506 -2.186
H -3.267 -2.258 -1.143
C -0.718 -3.129 -1.325
H 0.367 -3.151 -1.217
H -3.199 -3.805 -0.310
H 1.995 -2.248 3.580
H -1.304 -4.578 0.888
H -1.255 1.518 0.623
C -1.406 -2.636 -0.051
O -2.702 2.209 -2.449
B 1.799 -0.625 2.557
C 2.249 2.889 -0.946
C 3.143 1.704 -1.318
H 2.978 -0.279 -0.388
H -1.047 -4.144 -1.551
H 0.159 0.544 1.830
C 0.520 -0.978 0.325
H -2.696 4.239 0.058

Vibrational wavenumbers, cm⁻¹: 26, 34, 52, 56, 65, 70, 87, 110, 133, 142, 177, 191, 216, 219, 234, 239, 243, 258, 268, 281, 301, 316, 318, 324, 345, 355, 378, 397, 401, 414, 434, 450, 457, 466, 489, 498, 529, 542, 546, 590, 595, 610, 633, 658, 695, 707, 750, 761, 792, 808, 814, 866, 872, 898, 905, 916, 922, 934, 948, 951, 962, 962, 976, 1003, 1027, 1034, 1036, 1041, 1060, 1072, 1077, 1090, 1092, 1109, 1116, 1126, 1140, 1167, 1176, 1185, 1206, 1214, 1228, 1246, 1257, 1261, 1268, 1272, 1277, 1285, 1299, 1313, 1335, 1341, 1342, 1348, 1358, 1373, 1381, 1387, 1391, 1398, 1405, 1407, 1408, 1415, 1428, 1435, 1482, 1486, 1490, 1491, 1497, 1498, 1500, 1514, 1517, 1519, 1526, 1534, 1594, 2991, 2999, 3026, 3028, 3032, 3046, 3053, 3055, 3062, 3065, 3069, 3071, 3074, 3096, 3099, 3103, 3103, 3107, 3109, 3111, 3112, 3118, 3123, 3125, 3135, 3532, 3643, 3825, 3846
Zero-point energy: 12.263 eV
Entropy at 298.15 K (vibrations below 60 cm^-1 counted as 60): 675.0 J/(mol K)
Rotational constants (GHz): 0.257, 0.215, 0.143

CN(C)C[C@@H](C(=O)O)c1ccc(Cl)cc1, C11H14ClNO2:

29
C11H14ClNO2
H -1.774 1.547 1.105
C -0.376 -0.638 -0.738
C -0.044 1.871 -1.097
C -1.200 -1.846 -2.647
H 1.960 -0.997 -1.964
H -1.445 -0.461 -0.614
H 2.238 0.146 1.614
C 0.383 0.627 -0.303
H -0.103 -1.466 -0.071
O -0.154 2.960 -0.603
Cl -0.213 1.145 5.663
H 1.206 -2.588 -1.747
C -0.953 1.255 1.746
C 1.298 0.482 2.032
C 1.169 0.581 3.414
H 1.989 0.329 4.069
H 1.444 0.489 -0.529
H -0.178 0.689 -2.577
C -1.100 1.358 3.122
C 0.246 0.814 1.185
N -0.134 -0.990 -2.140
H -2.151 -1.322 -2.582
O -0.250 1.663 -2.400
H -1.273 -2.784 -2.081
H -2.025 1.706 3.556
H 1.321 -1.855 -3.362
C 1.158 -1.645 -2.307
C -0.035 1.017 3.946
H -1.005 -2.085 -3.690

Vibrational wavenumbers, cm⁻¹: 32, 38, 52, 90, 96, 139, 161, 204, 233, 241, 257, 306, 338, 363, 365, 414, 425, 453, 457, 494, 533, 616, 646, 714, 729, 746, 823, 838, 840, 863, 906, 959, 979, 988, 1026, 1037, 1049, 1068, 1088, 1121, 1123, 1130, 1179, 1201, 1209, 1215, 1238, 1293, 1300, 1305, 1317, 1339, 1370, 1402, 1441, 1449, 1474, 1495, 1496, 1507, 1510, 1520, 1526, 1534, 1623, 1649, 1827, 2981, 2982, 2985, 3042, 3081, 3093, 3099, 3137, 3140, 3173, 3177, 3190, 3212, 3214
Zero-point energy: 6.441 eV
Entropy at 298.15 K (vibrations below 60 cm^-1 counted as 60): 509.3 J/(mol K)
Rotational constants (GHz): 1.109, 0.242, 0.222

N#CC[C@@H](C=O)Cc1ccc(C(F)(F)F)cc1, C12H10F3NO:

27
C12H10F3NO
C -1.094 1.193 -1.934
H -0.820 -0.377 -3.470
H 0.164 2.944 -2.054
O 0.885 0.649 -3.189
C 0.992 -2.002 0.506
C -0.243 2.286 -1.290
H 0.481 0.025 3.173
H -2.497 0.774 -0.360
C -1.026 3.071 -0.339
C -0.581 0.143 1.312
H 0.604 1.842 -0.767
N -1.679 3.653 0.417
H -1.195 0.976 1.630
H -0.080 -1.903 -1.340
C 0.362 -0.388 2.182
H -1.912 1.653 -2.498
F 1.807 -1.961 3.976
H -2.259 -0.558 -1.477
F 3.331 -1.271 2.626
C 2.203 -1.992 2.699
C 1.149 -1.459 1.775
C 0.044 -1.466 -0.357
C -1.740 0.226 -0.921
H 1.598 -2.841 0.197
C -0.274 0.428 -2.944
F 2.530 -3.256 2.413
C -0.748 -0.386 0.032

Vibrational wavenumbers, cm⁻¹: 6, 27, 43, 62, 76, 108, 133, 140, 182, 233, 242, 283, 314, 367, 370, 384, 412, 419, 478, 526, 534, 585, 602, 641, 647, 664, 745, 770, 800, 834, 858, 865, 881, 917, 966, 979, 997, 1034, 1038, 1056, 1092, 1120, 1137, 1180, 1195, 1208, 1211, 1226, 1241, 1290, 1312, 1336, 1351, 1359, 1375, 1399, 1419, 1452, 1468, 1495, 1561, 1629, 1670, 1782, 2297, 2922, 3025, 3048, 3078, 3103, 3126, 3176, 3185, 3209, 3214
Zero-point energy: 5.400 eV
Entropy at 298.15 K (vibrations below 60 cm^-1 counted as 60): 530.5 J/(mol K)
Rotational constants (GHz): 0.835, 0.245, 0.217